**Isomers, computed (isolated molecules, 298.15 K, from a machine-learned potential, ±1.1 kJ/mol)**

C5H9NO2S

isomer	enthalpy above the lowest of these (kJ/mol)
CC(=O)N[C@H](O)/C=C\S	1
CC(=O)N[C@H](O)/C=C/S	0

C15H26N6O

isomer	enthalpy above the lowest of these (kJ/mol)
CCO[C@H]1C[C@H]2CCCN[C@@]2(/C=C/Nc2nnn[nH]2)[C@H](C)C1	27
CCO[C@H]1C[C@H]2CCCN[C@]2(/C=C\Nc2nnn[nH]2)[C@@H](C)C1	0
CCO[C@H]1C[C@H]2CCCN[C@@]2(/C=C/Nc2nnn[nH]2)[C@@H](C)C1	39
CCO[C@H]1C[C@H]2CCCN[C@@]2(/C=C\Nc2nnn[nH]2)[C@H](C)C1	4